# Computed isomers (gas phase, 298.15 K)

## C7H9ClO2 (±0.2 kcal/mol)

isomer	enthalpy above the lowest of these (kcal/mol)
COC(=O)/C(=C/Cl)C1CC1	0.0
COC(=O)/C(=C\Cl)C1CC1	2.7

## C7H15NO3 (±0.5 kcal/mol)

isomer	enthalpy above the lowest of these (kcal/mol)
COCC[C@H](C(=O)O)N(C)C	11.1
CN(C)C[C@H](CCO)C(=O)O	0.0

## C10H14O3 (±0.2 kcal/mol)

isomer	enthalpy above the lowest of these (kcal/mol)
O=C(O)[C@H]1CCC(=O)[C@H](C2CC2)C1	0.0
O=C(O)[C@H]1CCC(=O)[C@@H](C2CC2)C1	0.3

## C5H5ClO3 (±0.19 kcal/mol)

isomer	enthalpy above the lowest of these (kcal/mol)
O=C(O)/C=C/C(=O)CCl	0.0
O=C(O)/C=C\C(=O)CCl	2.6